# Geometry, calculated (isolated molecules, Å, at the energy minimum)

30
C12H17N
H -2.1557 -0.3018 -1.7748
C 0.6049 -1.8858 -0.1701
H -0.0967 -3.6830 -1.1358
H -0.2785 -3.1679 1.3335
C -0.4868 2.6204 0.3617
C -1.7615 2.7342 -0.2238
H 0.6528 3.3647 2.0239
C -0.2196 -2.1048 1.0997
H 2.6124 -2.2332 -0.8777
H 0.8726 4.2700 0.5324
H -2.3182 3.6527 -0.0900
H 2.5174 -1.8886 0.8545
C 0.1210 1.4021 0.1530
C 0.1382 3.7398 1.1402
H 2.0135 -3.4646 0.2469
H -0.6126 4.4596 1.4601
H 1.4259 0.1676 1.4259
H 2.2986 0.8884 0.0433
C -0.0472 -2.6133 -1.3392
C -0.4405 0.3822 -0.6076
C -2.3389 1.7001 -0.9601
H -3.3258 1.8525 -1.3755
C 1.3351 0.5300 0.4016
C -1.6924 0.4762 -1.1874
N 0.7001 -0.4662 -0.5350
H -1.2335 -1.7256 0.9704
H 0.2271 -1.6000 1.9566
C 2.0255 -2.3978 0.0251
H 0.5263 -2.4517 -2.2507
H -1.0636 -2.2565 -1.5012
SMILES: Cc1cccc2c1CN2C(C)(C)C

30
C10H18OS
H 1.4644 -0.8871 -1.2576
H 0.9440 0.5256 3.3406
H -1.2016 1.7671 3.0959
H -1.5342 2.7773 -1.8467
H -0.6251 -0.6060 -2.5519
C -1.1919 1.4276 1.0388
C -0.7780 1.1873 2.2845
H 1.6984 0.2461 1.0881
C 0.9220 -0.4463 1.4138
H 0.1754 -3.4001 -0.1046
C 0.5790 -1.4376 -0.9232
C -0.5812 3.0883 -1.4211
H -0.0564 3.7372 -2.1176
O 1.5983 2.1268 -0.3097
C -0.6941 0.6674 -0.1450
H -0.7147 3.5971 -0.4698
H -1.3168 -2.0385 -1.7794
H 1.7984 -2.8133 0.2657
S 0.4815 1.6607 -1.1685
H 0.0514 -2.1914 -2.8795
H 1.4199 -3.3806 -1.3525
H -0.3145 -0.6723 3.1733
H 1.4030 -1.3827 1.6891
C -0.3848 -1.5669 -2.1003
C 1.0236 -2.8346 -0.4968
H -0.8820 -1.2906 0.6237
H -1.5146 0.4906 -0.8458
H -1.9309 2.1991 0.8661
C -0.0511 -0.6741 0.2533
C 0.2128 0.1240 2.6370
SMILES: CC(C)[C@H]1CCC=C[C@H]1[S@@](C)=O

30
C10H18OS
C -0.8773 -1.1429 -1.1485
C -0.9383 0.1225 -0.3511
H 2.1588 -1.0073 -2.3643
O -1.8077 2.6367 -0.4146
H 2.3551 1.0836 2.0940
S -1.5750 1.5186 -1.3624
H 0.2378 -2.5822 -2.1729
C -3.1929 0.8184 -1.7096
H 2.1784 -1.5988 -0.7240
H -3.0951 -0.0465 -2.3615
C 0.4266 0.5414 0.2083
C 1.5979 -0.9934 -1.4280
H 0.3500 1.5878 0.5211
H -1.6823 0.0476 0.4440
C 0.2641 -1.6440 -1.6316
H 2.4209 0.8257 -0.5993
C 0.7979 -0.2797 1.4579
H 0.1522 -0.5454 3.5036
H 2.9678 -0.2929 1.1756
H -1.1836 -0.2763 2.3971
H 2.4435 -0.5111 2.8394
H -0.1466 1.0702 2.8592
H 0.7282 -1.3434 1.2080
C 1.4565 0.4371 -0.9214
H -3.6743 0.5583 -0.7681
H -3.7568 1.6003 -2.2114
C -0.1555 0.0062 2.6155
H -1.8040 -1.6763 -1.3171
C 2.2260 0.0149 1.9102
H 1.1276 1.0707 -1.7480
SMILES: CC(C)[C@H]1CCC=C[C@@H]1[S@@](C)=O